Calculated isomers (gas phase, 298.15 K)

C10H14N4O2 (±0.7 kcal/mol)

| isomer | enthalpy above the lowest of these (kcal/mol) |
| --- | --- |
| NNc1nc(N)cc2c1CCC[C@H]2C(=O)O | 0.0 |
| N[C@]1(C(=O)Oc2cnc[nH]2)C[C@@H]2CNC[C@@H]21 | 32.5 |
| NNC(=O)C1(COc2ccncn2)CCC1 | 42.8 |
| COC(=O)c1cc(/N=N/C2CCCC2)n[nH]1 | 46.8 |
| CC(=O)N1C[C@H]1/N=C/n1cncc1CCO | 47.5 |
| O=C(Cn1cnnn1)[C@H]1CO[C@@H]2CCC[C@@H]21 | 53.7 |
| O=C(NC1CCCC1)c1ccnnc1NO | 59.0 |
| O=C(Nc1conn1)[C@]12CCCC[C@H]1NC2 | 62.0 |
| O[C@H]1C[C@H]2CCC[C@@]2(/C=N/c2nnno2)C1 | 67.1 |
| CN(c1nccc([N+](=O)[O-])n1)C1CCCC1 | 76.5 |
| CO[C@H]1CC[C@@H](/C=N/O)c2cnncc2N1 | 82.5 |
| c1nnncc1O[C@H]1N[C@@H]1COC1CCC1 | 119.3 |

C11H18O2S (±0.2 kcal/mol)

| isomer | enthalpy above the lowest of these (kcal/mol) |
| --- | --- |
| C=C[C@@H](C[C@@H](C=C)C(=C)C)S(C)(=O)=O | 0.0 |
| C=C[C@H](C[C@@H](C=C)S(C)(=O)=O)C(=C)C | 1.0 |

C10H15F3OS2 (±0.3 kcal/mol)

| isomer | enthalpy above the lowest of these (kcal/mol) |
| --- | --- |
| CO[C@]12CC[C@H](CC(F)(F)F)[C@H]1[C@H](S)CS2 | 0.0 |
| CO[C@]12CC[C@H](CC(F)(F)F)[C@H]1[C@@H](S)CS2 | 1.4 |
| CO[C@]12CC[C@H](CC(F)(F)F)[C@@H]1[C@@H](S)CS2 | 7.8 |
| CO[C@]12CC[C@H](CC(F)(F)F)[C@@H]1[C@H](S)CS2 | 11.8 |

C15H21N7OS (±0.3 kcal/mol)

| isomer | enthalpy above the lowest of these (kcal/mol) |
| --- | --- |
| N#C[C@H]1C[C@H](CN)CN[C@@H]1C(=O)N[C@@H]1CCCc2nncnc2S1 | 0.0 |
| N#C[C@H]1C[C@H](CN)CN[C@H]1C(=O)N[C@@H]1CCCc2nncnc2S1 | 0.3 |
| N#C[C@H]1C[C@H](CN)CN[C@H]1C(=O)N[C@H]1CCCc2nncnc2S1 | 0.9 |
| N#C[C@H]1C[C@@H](CN)CN[C@@H]1C(=O)N[C@H]1CCCc2nncnc2S1 | 3.1 |

C8H12O3S (±0.2 kcal/mol)

| isomer | enthalpy above the lowest of these (kcal/mol) |
| --- | --- |
| C=C[C@H]1CC[C@@H](S(C)(=O)=O)C1=O | 0.0 |
| C=C[C@H]1CC[C@H](S(C)(=O)=O)C1=O | 0.0 |

C8H12O4 (±0.2 kcal/mol)

| isomer | enthalpy above the lowest of these (kcal/mol) |
| --- | --- |
| COC(=O)[C@H]1CCC(=O)[C@H](O)C1 | 0.0 |
| COC(=O)[C@H]1CCC(=O)[C@@H](O)C1 | 0.4 |